# Calculated reaction energies (gas phase, 298.15 K, ±0.02 eV)

reaction: reaction enthalpy (eV), Gibbs energy of reaction (eV), log10 K
BrC1OCCS1 + OO ⇌ O=S1CCOC1Br + O: -2.059, -1.999, 33.8
BrC1OCCS1 + ClCl ⇌ ClC1COC(Br)S1 + Cl: -1.195, -1.168, 19.7